Proton affinities, calculated (gas phase, 298.15 K, ±3 kJ/mol)

CC(=O)Nc1ccc2ccc(CO)cc2n1

ion formed	atom	proton affinity (kJ/mol)
CC(=O)Nc1ccc2ccc(CO)cc2[nH+]1	N	993
CC(=[OH+])Nc1ccc2ccc(CO)cc2n1	O	895
CC(=O)Nc1ccc2ccc(C[OH2+])cc2n1	O	806

CC(=O)Nc1ccc2ccc(Cl)cc2n1

ion formed	atom	proton affinity (kJ/mol)
CC(=O)Nc1ccc2ccc(Cl)cc2[nH+]1	N	969

CC(=O)Nc1ccc2ccc(F)cc2n1

ion formed	atom	proton affinity (kJ/mol)
CC(=O)Nc1ccc2ccc(F)cc2[nH+]1	N	970

CC(=O)Nc1ccc2ccc(F)nc2c1

ion formed	atom	proton affinity (kJ/mol)
CC(=O)Nc1ccc2ccc(F)[nH+]c2c1	N	936
CC(=[OH+])Nc1ccc2ccc(F)nc2c1	O	879

CC(=O)Nc1ccc2ccc(N)cc2n1

ion formed	atom	proton affinity (kJ/mol)
CC(=O)Nc1ccc2ccc([NH3+])cc2n1	N	886

CC(=O)Nc1ccc2ccc(N)nc2c1

ion formed	atom	proton affinity (kJ/mol)
CC(=O)Nc1ccc2ccc(N)[nH+]c2c1	N	992
CC(=[OH+])Nc1ccc2ccc(N)nc2c1	O	920
CC(=O)Nc1ccc2ccc([NH3+])nc2c1	N	893